Calculated enthalpies of isomers of C3H4FNO2 (isolated molecules, 298.15 K, from a machine-learned potential, ±0.17 kcal/mol)

{"isomer": "O=C/C(CF)=N/O", "delta_h_relative_to_the_lowest_isomer_listed_kcal_per_mol": 0.0}
{"isomer": "O=C/C(CF)=N\\O", "delta_h_relative_to_the_lowest_isomer_listed_kcal_per_mol": 2.0}